Calculated conformers of N[C@H]1CC[C@H]2C[C@]2(CCc2nnsn2)[C@H](S)C1 (isolated molecules, atoms numbered as in the SMILES, hydrogens last, machine-learned potential, ±0.1 kcal/mol):

| conformer | shape | ΔE (kcal/mol) |
| --- | --- | --- |
| 1 | H18-N1-C2-C3 60°; C6-C7-C8-C9 -68°; C7-C8-C9-C10 -61°; C8-C9-C10-N11 -73°; C7-C15-S16-H33 65° | 0.00 |
| 2 | H18-N1-C2-C3 178°; C6-C7-C8-C9 -93°; C7-C8-C9-C10 51°; C8-C9-C10-N11 75°; C7-C15-S16-H33 -83° | 0.34 |
| 3 | H18-N1-C2-C3 60°; C6-C7-C8-C9 -70°; C7-C8-C9-C10 -64°; C8-C9-C10-N11 -64°; C7-C15-S16-H33 -86° | 1.05 |
| 4 | H18-N1-C2-C3 178°; C6-C7-C8-C9 -77°; C7-C8-C9-C10 179°; C8-C9-C10-N11 -83°; C7-C15-S16-H33 -83° | 1.09 |
| 5 | H18-N1-C2-C3 -65°; C6-C7-C8-C9 -77°; C7-C8-C9-C10 180°; C8-C9-C10-N11 -83°; C7-C15-S16-H33 -91° | 1.77 |